Geometry, computed (gas phase, Å, at the energy minimum)

COc1ccc(N[C@H](C(=O)O)N(C)C)cc1, C11H16N2O3:

32
COc1ccc(N[C@H](C(=O)O)N(C)C)cc1 C11H16N2O3
C -4.5277 -2.3831 1.0700
O -3.2580 -2.9765 1.2404
C -2.1784 -2.2112 0.9112
C -2.2437 -0.9108 0.4336
C -1.0689 -0.2157 0.1280
C 0.1767 -0.8107 0.2798
N 1.3889 -0.1453 0.0112
C 1.4711 0.8097 -1.0626
C 2.5638 0.3784 -2.0563
O 3.0154 -0.7320 -2.1048
O 2.9441 1.3585 -2.8768
N 1.7499 2.1978 -0.6915
C 0.6027 2.8487 -0.0757
C 2.9132 2.2900 0.1890
C 0.2253 -2.1252 0.7639
C -0.9292 -2.8130 1.0784
H -4.6391 -1.4987 1.7006
H -4.6988 -2.1064 0.0276
H -5.2528 -3.1326 1.3682
H -3.1907 -0.4121 0.2969
H -1.1542 0.8030 -0.2191
H 2.1462 -0.8102 -0.0665
H 0.5337 0.8189 -1.6281
H 2.5340 2.1647 -2.5074
H 0.3101 2.3674 0.8650
H -0.2420 2.8332 -0.7629
H 0.8559 3.8867 0.1304
H 3.7759 1.8196 -0.2821
H 3.1450 3.3398 0.3545
H 2.7325 1.8041 1.1519
H 1.1858 -2.6094 0.8858
H -0.8865 -3.8277 1.4473

Rotational constants (GHz): 1.142, 0.245, 0.224

COc1ccc(N[C@H](C(=O)O)[S@](C)=O)cc1, C10H13NO4S:

29
COc1ccc(N[C@H](C(=O)O)[S@](C)=O)cc1 C10H13NO4S
C 3.5216 -1.7777 2.7358
O 3.5879 -1.6742 1.3281
C 2.4935 -1.1606 0.7027
C 1.3331 -0.7514 1.3410
C 0.2673 -0.2320 0.5967
C 0.3474 -0.1214 -0.7839
N -0.6707 0.4254 -1.5937
C -2.0238 0.4499 -1.1633
C -2.9423 -0.2414 -2.1836
O -2.4841 -0.8529 -3.1103
O -4.2440 -0.1336 -1.9601
S -2.6191 2.1876 -0.9686
C -1.5704 2.6373 0.4060
O -4.0029 2.0359 -0.4062
C 1.5273 -0.5388 -1.4158
C 2.5806 -1.0507 -0.6883
H 3.3834 -0.7978 3.1967
H 2.7123 -2.4412 3.0458
H 4.4716 -2.1950 3.0518
H 1.2288 -0.8237 2.4123
H -0.6170 0.0784 1.1328
H -0.6255 0.0760 -2.5424
H -2.1912 -0.0178 -0.1888
H -4.4129 0.5519 -1.2741
H -1.7594 3.6881 0.6092
H -1.8554 2.0323 1.2642
H -0.5300 2.4839 0.1272
H 1.6077 -0.4597 -2.4922
H 3.4865 -1.3764 -1.1788

Rotational constants (GHz): 0.990, 0.224, 0.200

COc1ccc(N[C@H](C(=O)O)[S@@](C)=O)cc1, C10H13NO4S:

29
COc1ccc(N[C@H](C(=O)O)[S@@](C)=O)cc1 C10H13NO4S
C 3.1566 3.7056 1.5030
O 3.4868 2.6457 0.6291
C 2.5035 1.7400 0.3702
C 2.8488 0.6948 -0.4911
C 1.9243 -0.2759 -0.8178
C 0.6259 -0.2343 -0.2949
N -0.2929 -1.2263 -0.6842
C -1.4033 -1.5310 0.1441
C -1.7329 -3.0238 0.0726
O -0.9801 -3.7985 -0.4560
O -2.8761 -3.3910 0.6290
S -2.8795 -0.5221 -0.3291
C -3.1761 -1.2704 -1.9295
O -3.9637 -0.9997 0.5950
C 0.2852 0.8087 0.5549
C 1.2196 1.7927 0.8924
H 2.8775 3.3311 2.4897
H 2.3403 4.3091 1.1014
H 4.0495 4.3155 1.5866
H 3.8522 0.6615 -0.8904
H 2.2041 -1.0814 -1.4845
H 0.1292 -2.0794 -1.0272
H -1.2618 -1.2580 1.1971
H -3.4269 -2.5921 0.8311
H -3.9928 -0.7187 -2.3867
H -2.2689 -1.1666 -2.5215
H -3.4517 -2.3152 -1.7969
H -0.7148 0.8927 0.9570
H 0.9181 2.5872 1.5567

Rotational constants (GHz): 1.062, 0.219, 0.199

COc1ccc(N[C@H](C(=O)O)[N+](=O)[O-])cc1, C9H10N2O5:

26
COc1ccc(N[C@H](C(=O)O)[N+](=O)[O-])cc1 C9H10N2O5
C -2.4218 -1.0068 -3.7963
O -1.4094 -0.0288 -3.6716
C -0.8816 0.1472 -2.4295
C -1.2703 -0.5523 -1.2971
C -0.6510 -0.2988 -0.0693
C 0.3460 0.6603 0.0343
N 0.9688 0.9792 1.2534
C 0.7657 0.2052 2.3861
C 1.6009 0.7479 3.5358
O 2.4794 1.5509 3.3999
O 1.2388 0.1933 4.6950
N 1.2389 -1.2813 2.2143
O 0.5124 -2.1465 2.6683
O 2.2949 -1.4480 1.6366
C 0.7302 1.3627 -1.1137
C 0.1285 1.1082 -2.3281
H -3.2881 -0.7588 -3.1801
H -2.7103 -1.0087 -4.8418
H -2.0515 -1.9953 -3.5188
H -2.0401 -1.3064 -1.3418
H -0.9646 -0.8772 0.7885
H 1.8957 1.3709 1.1921
H -0.2772 0.0895 2.6703
H 1.8353 0.5339 5.3744
H 1.5054 2.1142 -1.0438
H 0.4248 1.6455 -3.2172

Rotational constants (GHz): 1.305, 0.253, 0.229

COc1ccc(N[C@H](C)C(=O)O)cc1, C10H13NO3:

27
COc1ccc(N[C@H](C)C(=O)O)cc1 C10H13NO3
C 4.2434 0.6933 2.1806
O 2.9086 1.1294 2.3372
C 2.0052 0.6765 1.4244
C 2.3065 -0.1885 0.3768
C 1.2996 -0.5931 -0.4953
C -0.0084 -0.1482 -0.3427
N -0.9954 -0.5430 -1.2786
C -2.3823 -0.6013 -0.8377
C -3.1391 -1.6490 -1.6424
C -3.0734 0.7486 -1.0402
O -4.1036 1.0351 -0.4961
O -2.4599 1.5634 -1.9053
C -0.3012 0.7243 0.7086
C 0.6970 1.1289 1.5808
H 4.6545 1.0162 1.2222
H 4.3166 -0.3932 2.2575
H 4.8051 1.1506 2.9878
H 3.3085 -0.5590 0.2271
H 1.5439 -1.2661 -1.3078
H -0.7233 -1.3857 -1.7616
H -2.4565 -0.8325 0.2275
H -3.0627 -1.4388 -2.7095
H -2.7316 -2.6403 -1.4475
H -4.1891 -1.6418 -1.3625
H -1.6343 1.1083 -2.1520
H -1.3035 1.1026 0.8538
H 0.4751 1.8032 2.3951

Rotational constants (GHz): 1.824, 0.309, 0.285

CP(C)[C@H](NC1CCC1)C(=O)O, C8H16NO2P:

28
CP(C)[C@H](NC1CCC1)C(=O)O C8H16NO2P
C 1.4645 -3.2327 -0.6903
P 1.6828 -1.4563 -1.0684
C 3.0663 -1.0605 0.0704
C 0.2152 -0.7350 -0.1536
N 0.0905 0.6862 -0.4800
C -1.2941 1.1293 -0.5746
C -1.5451 2.6193 -0.8497
C -2.7688 2.5201 0.0895
C -2.1157 1.2699 0.7226
C 0.3560 -0.9224 1.3456
O 0.1613 -1.9676 1.9086
O 0.7878 0.1709 1.9852
H 0.5937 -3.6158 -1.2205
H 1.3427 -3.4095 0.3772
H 2.3430 -3.7634 -1.0564
H 3.9714 -1.5054 -0.3422
H 3.2159 0.0173 0.1177
H 2.9079 -1.4469 1.0774
H -0.6491 -1.3224 -0.4819
H 0.5571 0.8727 -1.3613
H -1.8551 0.5167 -1.2915
H -0.7547 3.2179 -0.3976
H -1.6992 2.9318 -1.8798
H -2.9737 3.3639 0.7417
H -3.6723 2.2655 -0.4608
H -1.4730 1.5495 1.5559
H -2.7518 0.4399 1.0198
H 0.7965 0.8670 1.2970

Rotational constants (GHz): 1.453, 0.477, 0.431